**Computed effects of one substituent (isolated molecules, 298.15 K, ±0.02 eV)**

Bond dissociation enthalpy

{"substituent": "dimethylphosphoryl", "molecule": "CP(C)(=O)CCCCCl", "product": "CP(C)(=O)C[CH]CCCl + [H]", "bond_dissociation_enthalpy_ev": 4.162}
{"substituent": "mercapto", "molecule": "SCCCCCl", "product": "SC[CH]CCCl + [H]", "bond_dissociation_enthalpy_ev": 4.254}
{"substituent": "methyl", "molecule": "CCCCCCl", "product": "CC[CH]CCCl + [H]", "bond_dissociation_enthalpy_ev": 4.306}
{"substituent": "carbamoyl", "molecule": "NC(=O)CCCCCl", "product": "NC(=O)C[CH]CCCl + [H]", "bond_dissociation_enthalpy_ev": 4.306}
{"substituent": "phenyl", "molecule": "ClCCCCc1ccccc1", "product": "ClCC[CH]Cc1ccccc1 + [H]", "bond_dissociation_enthalpy_ev": 4.306}
{"substituent": "vinyl", "molecule": "C=CCCCCCl", "product": "C=CC[CH]CCCl + [H]", "bond_dissociation_enthalpy_ev": 4.322}
{"substituent": "diazomethyl", "molecule": "[N-]=[N+]=CCCCCCl", "product": "[N-]=[N+]=CC[CH]CCCl + [H]", "bond_dissociation_enthalpy_ev": 4.326}
{"substituent": "acetoxy", "molecule": "CC(=O)OCCCCCl", "product": "CC(=O)OC[CH]CCCl + [H]", "bond_dissociation_enthalpy_ev": 4.342}
{"substituent": "methoxy", "molecule": "COCCCCCl", "product": "COC[CH]CCCl + [H]", "bond_dissociation_enthalpy_ev": 4.343}
{"substituent": "ethynyl", "molecule": "C#CCCCCCl", "product": "C#CC[CH]CCCl + [H]", "bond_dissociation_enthalpy_ev": 4.346}
{"substituent": "methylsulfonyloxy", "molecule": "CS(=O)(=O)OCCCCCl", "product": "CS(=O)(=O)OC[CH]CCCl + [H]", "bond_dissociation_enthalpy_ev": 4.357}
{"substituent": "fluoro", "molecule": "FCCCCCl", "product": "FC[CH]CCCl + [H]", "bond_dissociation_enthalpy_ev": 4.362}

Loss of hydrogen bromide

{"substituent": "hydroxy", "molecule": "N#CC(Br)CO", "product": "N#CC=CO + Br", "reaction_enthalpy_ev": 0.186}
{"substituent": "4-methoxyphenyl", "molecule": "COc1ccc(CC(Br)C#N)cc1", "product": "COc1ccc(C=CC#N)cc1 + Br", "reaction_enthalpy_ev": 0.354}
{"substituent": "mercapto", "molecule": "N#CC(Br)CS", "product": "N#CC=CS + Br", "reaction_enthalpy_ev": 0.370}
{"substituent": "4-fluorophenyl", "molecule": "N#CC(Br)Cc1ccc(F)cc1", "product": "N#CC=Cc1ccc(F)cc1 + Br", "reaction_enthalpy_ev": 0.378}
{"substituent": "fluoro", "molecule": "N#CC(Br)CF", "product": "N#CC=CF + Br", "reaction_enthalpy_ev": 0.427}
{"substituent": "cyclopropyl", "molecule": "N#CC(Br)CC1CC1", "product": "N#CC=CC1CC1 + Br", "reaction_enthalpy_ev": 0.481}
{"substituent": "acetyl", "molecule": "CC(=O)CC(Br)C#N", "product": "CC(=O)C=CC#N + Br", "reaction_enthalpy_ev": 0.501}
{"substituent": "nitro", "molecule": "N#CC(Br)C[N+](=O)[O-]", "product": "N#CC=C[N+](=O)[O-] + Br", "reaction_enthalpy_ev": 0.553}
{"substituent": "H", "molecule": "CC(Br)C#N", "product": "C=CC#N + Br", "reaction_enthalpy_ev": 0.588}

Proton affinity

{"substituent": "chloro", "molecule": "Clc1ccc2ccc(Cc3ccccc3)nc2c1", "product": "Clc1ccc2ccc(Cc3ccccc3)[nH+]c2c1", "proton_affinity_ev": 10.115}
{"substituent": "bromo", "molecule": "Brc1ccc2ccc(Cc3ccccc3)nc2c1", "product": "Brc1ccc2ccc(Cc3ccccc3)[nH+]c2c1", "proton_affinity_ev": 10.117}
{"substituent": "fluoro", "molecule": "Fc1ccc2ccc(Cc3ccccc3)nc2c1", "product": "Fc1ccc2ccc(Cc3ccccc3)[nH+]c2c1", "proton_affinity_ev": 10.118}
{"substituent": "H", "molecule": "c1ccc(Cc2ccc3ccccc3n2)cc1", "product": "c1ccc(Cc2ccc3ccccc3[nH+]2)cc1", "proton_affinity_ev": 10.242}
{"substituent": "mercapto", "molecule": "Sc1ccc2ccc(Cc3ccccc3)nc2c1", "product": "Sc1ccc2ccc(Cc3ccccc3)[nH+]c2c1", "proton_affinity_ev": 10.252}
{"substituent": "hydroxy", "molecule": "Oc1ccc2ccc(Cc3ccccc3)nc2c1", "product": "Oc1ccc2ccc(Cc3ccccc3)[nH+]c2c1", "proton_affinity_ev": 10.302}
{"substituent": "methyl", "molecule": "Cc1ccc2ccc(Cc3ccccc3)nc2c1", "product": "Cc1ccc2ccc(Cc3ccccc3)[nH+]c2c1", "proton_affinity_ev": 10.338}
{"substituent": "amino", "molecule": "Nc1ccc2ccc(Cc3ccccc3)nc2c1", "product": "Nc1ccc2ccc(Cc3ccccc3)[nH+]c2c1", "proton_affinity_ev": 10.519}